Calculated effects of one substituent (isolated molecules, 298.15 K, ±0.5 kcal/mol)

**Bond dissociation enthalpy**

| substituent | molecule | product | bond dissociation enthalpy (kcal/mol) |
| --- | --- | --- | --- |
| hydroxy | OCC(Cl)c1ccc(Cl)cc1 | [CH2]O + Cl[CH]c1ccc(Cl)cc1 | 75.0 |
| 4-aminophenyl | Nc1ccc(CC(Cl)c2ccc(Cl)cc2)cc1 | [CH2]c1ccc(N)cc1 + Cl[CH]c1ccc(Cl)cc1 | 65.4 |
| chloro | ClCC(Cl)c1ccc(Cl)cc1 | [CH2]Cl + Cl[CH]c1ccc(Cl)cc1 | 74.6 |
| 2-furyl | Clc1ccc(C(Cl)Cc2ccco2)cc1 | Cl[CH]c1ccc(Cl)cc1 + [CH2]c1ccco1 | 62.3 |
| 4-methylphenyl | Cc1ccc(CC(Cl)c2ccc(Cl)cc2)cc1 | [CH2]c1ccc(C)cc1 + Cl[CH]c1ccc(Cl)cc1 | 65.9 |

| substituent | molecule | product | bond dissociation enthalpy (kcal/mol) |
| --- | --- | --- | --- |
| silyl | CC(=O)OC(C#N)C[SiH3] | CC(=O)O[CH]C#N + [CH2][SiH3] | 78.8 |
| vinyl | C=CCC(C#N)OC(C)=O | [CH2]C=C + CC(=O)O[CH]C#N | 67.4 |
| nitro | CC(=O)OC(C#N)C[N+](=O)[O-] | CC(=O)O[CH]C#N + [CH2][N+](=O)[O-] | 78.3 |
| 4-aminophenyl | CC(=O)OC(C#N)Cc1ccc(N)cc1 | CC(=O)O[CH]C#N + [CH2]c1ccc(N)cc1 | 70.0 |
| H | CC(=O)OC(C)C#N | CC(=O)O[CH]C#N + [CH3] | 82.5 |

**Proton affinity**

| substituent | molecule | product | proton affinity (kcal/mol) |
| --- | --- | --- | --- |
| bromo | OCc1cccc(OCBr)c1 | OCc1cccc([OH+]CBr)c1 | 183.5 |
| isopropyl | CC(C)COc1cccc(CO)c1 | CC(C)C[OH+]c1cccc(CO)c1 | 196.8 |
| trifluoromethyl | OCc1cccc(OCC(F)(F)F)c1 | OCc1cccc([OH+]CC(F)(F)F)c1 | 181.8 |
| methylsulfonyl | CS(=O)(=O)COc1cccc(CO)c1 | CS(=O)(=O)C[OH+]c1cccc(CO)c1 | 190.2 |
| formyl | O=CCOc1cccc(CO)c1 | O=CC[OH+]c1cccc(CO)c1 | 194.6 |